# Reaction enthalpies from bond strengths, computed (gas phase, 298.15 K, bond dissociation enthalpies in kcal/mol, ±0.5 kcal/mol)

NC(=O)CC=NO + Cl → O=C(Cl)CC=NO + N: ΔH 12.5 kcal/mol
  broken: C-N in NC(=O)CC=NO 100.5, Cl-H in Cl 103.0
  formed: C-Cl in O=C(Cl)CC=NO 83.8, N-H in N 107.2

NCC(O)=NO + OO → ON=C(O)O + NCO: ΔH -60.0 kcal/mol
  broken: C-C in NCC(O)=NO 100.4, O-O in OO 50.1
  formed: C-O in ON=C(O)O 118.1, C-O in NCO 92.4